# Enthalpies of isomers (calculated, isolated molecules, 298.15 K)

## C5H9NO5S (±2 kJ/mol)

isomer: relative enthalpy (kJ/mol)
CS(=O)(=O)[C@@H]1CO[C@@H]([N+](=O)[O-])C1: 358.4
CC(=O)O/C(CS(C)(=O)=O)=N\O: 198.5
C=CCNC(=O)COS(=O)(=O)O: 72.9
CC(=O)CS(=O)(=O)NCC(=O)O: 27.1
CS(=O)(=O)CC(=O)OCC(N)=O: 0.0

## C12H16F3NO3 (±3 kJ/mol)

CC(=O)[C@@H]1C[C@@H]1C(=O)[C@@H]1CCC[C@@H](OC(F)(F)F)N1: 89.5
O=C(O)C(=O)CC[C@@H]1C[C@@H](C(F)(F)F)[C@H]2CNC[C@@H]12: 0.0

## C15H24O2S (±1.2 kJ/mol)

CO[C@@H]1CSC[C@@H](CCCc2ccoc2)C1(C)C: 1.4
CO[C@@H]1CSC[C@H](CCCc2ccoc2)C1(C)C: 0.0

## C12H20N4OS (±1.2 kJ/mol)

CCO[C@@H]1CNCS[C@H](CCc2cnncn2)C1: 5.6
CCO[C@@H]1CNCS[C@@H](CCc2cnncn2)C1: 0.0